## Calculated vibrations (isolated molecules, harmonic)

### COC(=O)[C@@H]1CC[C@@H](CO)[C@@H](CO)C1, C10H18O4

Harmonic vibrations (cm^-1): 23, 56, 87, 103, 122, 155, 165, 205, 218, 239, 257, 280, 315, 318, 328, 341, 388, 424, 486, 507, 604, 635, 664, 708, 766, 799, 836, 878, 900, 921, 947, 978, 989, 1019, 1034, 1049, 1074, 1093, 1121, 1129, 1135, 1141, 1186, 1198, 1208, 1219, 1233, 1240, 1265, 1280, 1291, 1298, 1328, 1346, 1353, 1371, 1378, 1386, 1416, 1422, 1427, 1449, 1472, 1479, 1492, 1496, 1498, 1505, 1509, 1517, 1517, 1791, 2990, 3015, 3018, 3023, 3033, 3038, 3044, 3056, 3063, 3064, 3078, 3082, 3087, 3097, 3146, 3178, 3731, 3856
Zero-point energy: 7.662 eV
Entropy at 298.15 K (vibrations below 60 cm^-1 counted as 60): 500.4 J/(mol K)
Rotational constants (GHz): 1.452, 0.354, 0.308

### COC(=O)[C@@H]1CC[C@@H](CO)[C@H](CO)C1, C10H18O4

Harmonic vibrations (cm^-1): 26, 51, 88, 94, 111, 157, 176, 184, 214, 241, 257, 278, 289, 323, 341, 347, 368, 438, 475, 486, 534, 581, 660, 706, 773, 782, 858, 877, 916, 937, 962, 989, 1013, 1027, 1053, 1068, 1079, 1103, 1107, 1131, 1148, 1167, 1173, 1186, 1204, 1222, 1238, 1249, 1254, 1280, 1298, 1306, 1316, 1333, 1358, 1359, 1380, 1387, 1407, 1413, 1422, 1456, 1477, 1479, 1489, 1491, 1496, 1504, 1508, 1509, 1520, 1790, 2992, 3000, 3006, 3016, 3019, 3026, 3034, 3043, 3065, 3065, 3070, 3080, 3083, 3093, 3146, 3179, 3728, 3852
Zero-point energy: 7.651 eV
Entropy at 298.15 K (vibrations below 60 cm^-1 counted as 60): 504.0 J/(mol K)
Rotational constants (GHz): 1.570, 0.318, 0.279

### COC(=O)[C@@H]1CC[C@H](CO)[C@@H](CO)C1, C10H18O4

Harmonic vibrations (cm^-1): 29, 51, 71, 111, 130, 157, 172, 196, 215, 246, 259, 308, 315, 334, 342, 362, 389, 458, 479, 499, 550, 587, 636, 659, 769, 806, 856, 874, 896, 926, 972, 973, 992, 1030, 1042, 1061, 1087, 1103, 1115, 1116, 1141, 1158, 1186, 1190, 1210, 1218, 1226, 1242, 1255, 1274, 1291, 1300, 1317, 1346, 1358, 1378, 1383, 1386, 1407, 1409, 1422, 1455, 1476, 1478, 1480, 1493, 1496, 1500, 1508, 1509, 1519, 1786, 2992, 2999, 3009, 3010, 3018, 3034, 3043, 3046, 3063, 3065, 3069, 3079, 3090, 3110, 3146, 3178, 3725, 3853
Zero-point energy: 7.656 eV
Entropy at 298.15 K (vibrations below 60 cm^-1 counted as 60): 499.3 J/(mol K)
Rotational constants (GHz): 1.210, 0.397, 0.360